Relaxed molecules: calculated positions (Å); atoms in the order of the SMILES, hydrogens last

**NCN[C@H](C(=O)O)C1CCC1**

{"atoms": ["N", "C", "N", "C", "C", "O", "O", "C", "C", "C", "C", "H", "H", "H", "H", "H", "H", "H", "H", "H", "H", "H", "H", "H", "H"],
 "positions": [[-1.284, 1.924, 2.13], [0.132, 1.605, 1.941], [0.346, 0.425, 1.129], [-0.41, 0.43, -0.107], [-1.827, -0.062, 0.102], [-2.171, -0.813, 0.982], [-2.667, 0.363, -0.859], [0.241, -0.446, -1.176], [1.712, -0.179, -1.549], [1.89, -1.704, -1.719], [0.636, -1.9, -0.836], [-1.73, 1.239, 2.727], [-1.387, 2.829, 2.569], [0.676, 1.447, 2.875], [0.584, 2.456, 1.431], [0.089, -0.4, 1.658], [-0.465, 1.454, -0.481], [-3.524, -0.037, -0.668], [-0.383, -0.429, -2.072], [1.91, 0.464, -2.404], [2.254, 0.183, -0.677], [2.822, -2.147, -1.378], [1.702, -2.014, -2.745], [0.917, -1.992, 0.213], [-0.062, -2.694, -1.093]]}

**NC(=O)[C@H](Cl)CS**

{"atoms": ["N", "C", "O", "C", "Cl", "C", "S", "H", "H", "H", "H", "H", "H"],
 "positions": [[-1.834, 0.609, -0.692], [-0.758, 0.726, 0.104], [-0.802, 1.109, 1.26], [0.612, 0.397, -0.486], [0.552, -0.311, -2.126], [1.391, -0.504, 0.461], [0.569, -2.071, 0.838], [-1.76, 0.191, -1.6], [-2.735, 0.782, -0.286], [1.141, 1.344, -0.594], [2.35, -0.755, 0.014], [1.565, 0.038, 1.385], [-0.29, -1.554, 1.724]]}

**C[C@](N)(C#N)C(F)F**

{"atoms": ["C", "C", "N", "C", "N", "C", "F", "F", "H", "H", "H", "H", "H", "H"],
 "positions": [[-1.29, 0.639, 0.199], [0.017, -0.139, 0.102], [-0.227, -1.429, -0.52], [0.629, -0.252, 1.448], [1.074, -0.392, 2.506], [0.98, 0.602, -0.819], [1.285, 1.815, -0.312], [2.136, -0.096, -0.93], [-1.713, 0.747, -0.798], [-1.124, 1.619, 0.637], [-1.996, 0.092, 0.821], [-0.932, -1.936, -0.002], [0.615, -1.99, -0.521], [0.548, 0.72, -1.811]]}